Vibrations, calculated (gas phase, harmonic)

CN(COc1ccccc1)C(=O)CS, C10H13NO2S:

Frequencies (harmonic, cm-1): 19, 43, 62, 93, 106, 123, 180, 193, 211, 231, 256, 330, 353, 408, 422, 458, 514, 531, 572, 604, 625, 691, 707, 767, 772, 790, 800, 836, 849, 921, 985, 991, 1001, 1015, 1022, 1044, 1069, 1082, 1110, 1146, 1152, 1170, 1202, 1221, 1243, 1270, 1287, 1319, 1348, 1366, 1421, 1439, 1476, 1488, 1493, 1513, 1526, 1535, 1536, 1640, 1650, 1721, 2701, 3039, 3081, 3094, 3121, 3151, 3153, 3161, 3182, 3189, 3202, 3206, 3212
Zero-point energy: 570.9 kJ/mol
Entropy at 298.15 K (vibrations below 60 cm^-1 counted as 60): 494.7 J/(mol K)
Rotational constants (GHz): 0.885, 0.443, 0.372

CN(COc1ccccc1)C(=O)C[Si](C)(C)C, C13H21NO2Si:

Frequencies (harmonic, cm-1): 23, 43, 52, 68, 82, 93, 115, 137, 149, 160, 169, 176, 184, 203, 208, 219, 222, 251, 267, 340, 365, 418, 423, 460, 514, 527, 555, 598, 618, 629, 677, 681, 692, 702, 708, 718, 733, 769, 791, 796, 813, 839, 849, 872, 876, 886, 920, 985, 996, 1002, 1015, 1042, 1059, 1080, 1098, 1110, 1149, 1162, 1170, 1202, 1217, 1243, 1288, 1289, 1291, 1297, 1318, 1343, 1366, 1416, 1422, 1453, 1456, 1458, 1463, 1470, 1472, 1475, 1487, 1493, 1511, 1526, 1532, 1536, 1639, 1650, 1704, 3022, 3025, 3030, 3037, 3065, 3078, 3102, 3108, 3110, 3110, 3111, 3122, 3126, 3126, 3153, 3154, 3181, 3188, 3200, 3204, 3210
Zero-point energy: 837.0 kJ/mol
Entropy at 298.15 K (vibrations below 60 cm^-1 counted as 60): 600.6 J/(mol K)
Rotational constants (GHz): 0.576, 0.341, 0.272